Reaction enthalpies from bond strengths (calculated, gas phase, 298.15 K, bond dissociation enthalpies in kJ/mol, from a machine-learned potential, ±1.9 kJ/mol)

CSc1nnco1 + F (hydrogen fluoride) -> CF (fluoromethane) + Sc1nnco1: ΔH 62.1 kJ/mol
  broken: C-S in CSc1nnco1 300.8, F-H in F (hydrogen fluoride) 570.3
  formed: C-F in CF (fluoromethane) 461.5, S-H in Sc1nnco1 347.5

CSc1nncs1 + [H][H] (hydrogen) -> c1nncs1 + CS (methanethiol): ΔH -28.3 kJ/mol
  broken: C-S in CSc1nncs1 374.5, H-H in [H][H] (hydrogen) 435.4
  formed: C-H in c1nncs1 477.9, S-H in CS (methanethiol) 360.3